Tautomeric equilibria (computed, gas phase, 298.15 K, from a machine-learned potential, ±0.5 kcal/mol)

tautomer A: tautomer B; ΔH (A to B) (kcal/mol); ΔG (A to B) (kcal/mol); B at equilibrium (%)
- ON=c1ncc(Br)c[nH]1: ONc1ncc(Br)cn1; -12.4; -12.2; >99
- C[Si](C)(C)CNC(O)C=N: C[Si](C)(C)CNC(=O)CN; -23.9; -24.1; >99
- C[Si](C)(C)CN=C(O)CN: C[Si](C)(C)CNC(=O)CN; -12.3; -12.7; >99
- C[Si](C)(C)CNC(O)=CN: C[Si](C)(C)CNC(=O)CN; -22.0; -22.4; >99
- C=C(O)OCSCCl: CC(=O)OCSCCl; -26.9; -27.3; >99
- N=C(O)COC(O)=C=[N+]([O-])O: NC(=O)COC(=O)C[N+](=O)[O-]; -71.8; -71.6; >99
- NC(=O)COC(O)=C=[N+]([O-])O: NC(=O)COC(=O)C[N+](=O)[O-]; -58.6; -58.9; >99
- N=C(O)COC(=O)C[N+](=O)[O-]: NC(=O)COC(=O)C[N+](=O)[O-]; -12.9; -13.1; >99
- NC(O)=COC(=O)C[N+](=O)[O-]: NC(=O)COC(=O)C[N+](=O)[O-]; -25.0; -24.4; >99